Bonds broken and formed, calculated (gas phase, 298.15 K, bond dissociation enthalpies in kcal/mol, ±0.5 kcal/mol):

CC1(CCl)OCCO1 + bromine, BrBr -> ClCC1(Br)OCCO1 + bromomethane, CBr; broken C-C in CC1(CCl)OCCO1 84.4, Br-Br in bromine, BrBr 46.0; formed C-Br in ClCC1(Br)OCCO1 66.6, C-Br in bromomethane, CBr 70.2; ΔH 130.4 - 136.8 = -6.4 kcal/mol